# Bond strengths (calculated, isolated molecules, 298.15 K, some bonds left out, from a machine-learned potential, ±0.6 kcal/mol)

## CCN1CCN(F)CC1

bond: radicals formed, bond dissociation enthalpy (kcal/mol)
F-N: CCN1CC[N]CC1 + fluorine atom ([F]), 72.1
C-N: ethyl radical ([CH2]C) + FN1CC[N]CC1, 80.5
C-C: methyl radical ([CH3]) + [CH2]N1CCN(F)CC1, 82.2
C-H: C[CH]N1CCN(F)CC1 + hydrogen atom ([H]), 92.6
C-H: CCN1[CH]CN(F)CC1 + hydrogen atom ([H]), 93.0
C-H: CCN1C[CH]N(F)CC1 + hydrogen atom ([H]), 97.3
C-H: [CH2]CN1CCN(F)CC1 + hydrogen atom ([H]), 101.1

## SC=Cc1ccncc1

S-H: [S]C=Cc1ccncc1 + hydrogen atom ([H]), 78.7
C-S: sulfanyl radical ([SH]) + [CH]=Cc1ccncc1, 86.9
C-H: S[C]=Cc1ccncc1 + hydrogen atom ([H]), 104.4
C-H: SC=[C]c1ccncc1 + hydrogen atom ([H]), 104.7
C-H: SC=Cc1c[c]ncc1 + hydrogen atom ([H]), 107.3
C-H: SC=Cc1[c]cncc1 + hydrogen atom ([H]), 112.6
C-C: [CH]=CS + [c]1ccncc1, 116.2

## C=CON(c1nc(Cl)c(C(F)(F)F)s1)C(N)(N)CCO

N-O: C=C[O] + NC(N)(CCO)[N]c1nc(Cl)c(C(F)(F)F)s1, 20.1
C-N: C=CO[N]c1nc(Cl)c(C(F)(F)F)s1 + N[C](N)CCO, 61.4
C-O: vinyl radical ([CH]=C) + NC(N)(CCO)N([O])c1nc(Cl)c(C(F)(F)F)s1, 66.8
C-N: C=CO[N]C(N)(N)CCO + FC(F)(F)c1s[c]nc1Cl, 86.3
C-N: C=CON([C](N)CCO)c1nc(Cl)c(C(F)(F)F)s1 + amino radical ([NH2]), 86.8
C-C: [CH2]C(N)(N)N(OC=C)c1nc(Cl)c(C(F)(F)F)s1 + [CH2]O, 88.8
C-H: C=CON(c1nc(Cl)c(C(F)(F)F)s1)C(N)(N)C[CH]O + hydrogen atom ([H]), 94.0
C-Cl: C=CON(c1n[c]c(C(F)(F)F)s1)C(N)(N)CCO + chlorine atom ([Cl]), 96.6
C-H: C=CON(c1nc(Cl)c(C(F)(F)F)s1)C(N)(N)[CH]CO + hydrogen atom ([H]), 102.8
N-H: C=CON(c1nc(Cl)c(C(F)(F)F)s1)C([NH])(N)CCO + hydrogen atom ([H]), 106.3
O-H: C=CON(c1nc(Cl)c(C(F)(F)F)s1)C(N)(N)CC[O] + hydrogen atom ([H]), 107.8
C-H: C=[C]ON(c1nc(Cl)c(C(F)(F)F)s1)C(N)(N)CCO + hydrogen atom ([H]), 111.9
C-C: C=CON(c1nc(Cl)[c]s1)C(N)(N)CCO + F[C](F)F, 113.5
C-H: [CH]=CON(c1nc(Cl)c(C(F)(F)F)s1)C(N)(N)CCO + hydrogen atom ([H]), 114.5
C-F: C=CON(c1nc(Cl)c([C](F)F)s1)C(N)(N)CCO + fluorine atom ([F]), 117.5

## C#CCOc1cccc(C)c1

C-O: C#C[CH2] + Cc1cccc([O])c1, 51.9
C-H: C#C[CH]Oc1cccc(C)c1 + hydrogen atom ([H]), 86.1
C-H: C#CCOc1cccc([CH2])c1 + hydrogen atom ([H]), 89.4
C-O: C#CC[O] + Cc1c[c]ccc1, 101.9
C-C: C#CCOc1c[c]ccc1 + methyl radical ([CH3]), 103.1
C-H: C#CCOc1c[c]cc(C)c1 + hydrogen atom ([H]), 112.4
C-H: C#CCOc1[c]c(C)ccc1 + hydrogen atom ([H]), 112.5
C-H: C#CCOc1[c]ccc(C)c1 + hydrogen atom ([H]), 113.0
C-H: C#CCOc1cc[c]c(C)c1 + hydrogen atom ([H]), 113.5
C-C: [C]#C + [CH2]Oc1cccc(C)c1, 119.6
C-H: [C]#CCOc1cccc(C)c1 + hydrogen atom ([H]), 133.3

## C#CC(C(=O)COC#N)C(=O)c1ncc(N(C=C)NC(F)(F)F)[nH]1

N-N: C#CC(C(=O)COC#N)C(=O)c1ncc([N]C=C)[nH]1 + [NH]C(F)(F)F, 45.2
C-O: C#CC(C([CH2])=O)C(=O)c1ncc(N(C=C)NC(F)(F)F)[nH]1 + N#C[O], 58.7
C-C: C#C[CH]C(=O)c1ncc(N(C=C)NC(F)(F)F)[nH]1 + N#COC[C]=O, 70.1
C-C: C#C[CH]C(=O)COC#N + C=CN(NC(F)(F)F)c1cnc([C]=O)[nH]1, 72.2
C-N: C#CC(C(=O)COC#N)C(=O)c1ncc(N([NH])C=C)[nH]1 + F[C](F)F, 75.0
C-N: C#CC(C(=O)COC#N)C(=O)c1ncc([N]NC(F)(F)F)[nH]1 + vinyl radical ([CH]=C), 78.1
C-N: C#CC(C(=O)COC#N)C(=O)c1nc[c][nH]1 + C=C[N]NC(F)(F)F, 84.5
C-H: C#C[C](C(=O)COC#N)C(=O)c1ncc(N(C=C)NC(F)(F)F)[nH]1 + hydrogen atom ([H]), 85.5
N-H: C#CC(C(=O)COC#N)C(=O)c1ncc(N(C=C)[N]C(F)(F)F)[nH]1 + hydrogen atom ([H]), 85.7
C-C: C#CC([C]=O)C(=O)c1ncc(N(C=C)NC(F)(F)F)[nH]1 + [CH2]OC#N, 87.4
N-H: C#CC(C(=O)COC#N)C(=O)C1=NC=C(N(C=C)NC(F)(F)F)[N]1 + hydrogen atom ([H]), 90.2
C-H: C#CC(C(=O)[CH]OC#N)C(=O)c1ncc(N(C=C)NC(F)(F)F)[nH]1 + hydrogen atom ([H]), 93.9
C-H: C#CC(C(=O)COC#N)C(=O)c1ncc(N([C]=C)NC(F)(F)F)[nH]1 + hydrogen atom ([H]), 109.0
C-O: C#CC(C(=O)C[O])C(=O)c1ncc(N(C=C)NC(F)(F)F)[nH]1 + [C]#N, 109.7
C-C: C#CC([C]=O)C(=O)COC#N + C=CN(NC(F)(F)F)c1cn[c][nH]1, 111.6
C-H: [CH]=CN(NC(F)(F)F)c1cnc(C(=O)C(C#C)C(=O)COC#N)[nH]1 + hydrogen atom ([H]), 112.9
C-C: [C]#C + C=CN(NC(F)(F)F)c1cnc(C(=O)[CH]C(=O)COC#N)[nH]1, 116.8
C-H: C#CC(C(=O)COC#N)C(=O)c1n[c]c(N(C=C)NC(F)(F)F)[nH]1 + hydrogen atom ([H]), 119.1
C-F: C#CC(C(=O)COC#N)C(=O)c1ncc(N(C=C)N[C](F)F)[nH]1 + fluorine atom ([F]), 125.3
C-H: [C]#CC(C(=O)COC#N)C(=O)c1ncc(N(C=C)NC(F)(F)F)[nH]1 + hydrogen atom ([H]), 134.0

## FC(F)Nc1cc(Cl)cc(C#CC2Oc3nn[nH]c32)c1

C-N: F[CH]F + [NH]c1cc(Cl)cc(C#CC2Oc3nn[nH]c32)c1, 84.5
C-H: FC(F)Nc1cc(Cl)cc(C#C[C]2Oc3nn[nH]c32)c1 + hydrogen atom ([H]), 84.7
N-H: FC(F)Nc1cc(Cl)cc(C#CC2OC3=C2[N]N=N3)c1 + hydrogen atom ([H]), 92.0
N-H: FC(F)[N]c1cc(Cl)cc(C#CC2Oc3nn[nH]c32)c1 + hydrogen atom ([H]), 93.5
C-Cl: FC(F)Nc1c[c]cc(C#CC2Oc3nn[nH]c32)c1 + chlorine atom ([Cl]), 96.5
C-H: F[C](F)Nc1cc(Cl)cc(C#CC2Oc3nn[nH]c32)c1 + hydrogen atom ([H]), 100.5
C-N: [NH]C(F)F + Clc1c[c]cc(C#CC2Oc3nn[nH]c32)c1, 104.8
C-H: FC(F)Nc1[c]c(Cl)cc(C#CC2Oc3nn[nH]c32)c1 + hydrogen atom ([H]), 114.8
C-H: FC(F)Nc1[c]c(C#CC2Oc3nn[nH]c32)cc(Cl)c1 + hydrogen atom ([H]), 114.8
C-H: FC(F)Nc1cc(Cl)[c]c(C#CC2Oc3nn[nH]c32)c1 + hydrogen atom ([H]), 116.7
C-C: [C]#Cc1cc(Cl)cc(NC(F)F)c1 + [CH]1Oc2nn[nH]c21, 119.0
C-F: fluorine atom ([F]) + F[CH]Nc1cc(Cl)cc(C#CC2Oc3nn[nH]c32)c1, 119.3
C-C: FC(F)Nc1c[c]cc(Cl)c1 + [C]#CC1Oc2nn[nH]c21, 141.1

## CC(C)(C)N1CCC(c2ccccc2)C1

C-N: tert-butyl radical (C[C](C)C) + c1ccc(C2CC[N]C2)cc1, 74.9
C-C: methyl radical ([CH3]) + C[C](C)N1CCC(c2ccccc2)C1, 80.7
C-H: CC(C)(C)N1CC[C](c2ccccc2)C1 + hydrogen atom ([H]), 84.3
C-H: CC(C)(C)N1[CH]C(c2ccccc2)CC1 + hydrogen atom ([H]), 89.0
C-H: CC(C)(C)N1[CH]CC(c2ccccc2)C1 + hydrogen atom ([H]), 89.6
C-H: CC(C)(C)N1C[CH]C(c2ccccc2)C1 + hydrogen atom ([H]), 97.5
C-C: CC(C)(C)N1C[CH]CC1 + phenyl radical ([c]1ccccc1), 100.6
C-H: [CH2]C(C)(C)N1CCC(c2ccccc2)C1 + hydrogen atom ([H]), 102.2
C-H: CC(C)(C)N1CCC(c2c[c]ccc2)C1 + hydrogen atom ([H]), 112.2
C-H: CC(C)(C)N1CCC(c2[c]cccc2)C1 + hydrogen atom ([H]), 112.4
C-H: CC(C)(C)N1CCC(c2cc[c]cc2)C1 + hydrogen atom ([H]), 112.8

## CC(=O)Nc1ncc([N+](=O)[O-])cn1

C-N: CC(=O)Nc1nc[c]cn1 + O=[N+][O-], 73.0
C-C: methyl radical ([CH3]) + O=[C]Nc1ncc([N+](=O)[O-])cn1, 89.4
C-N: acetyl radical (C[C]=O) + [NH]c1ncc([N+](=O)[O-])cn1, 93.7
C-H: [CH2]C(=O)Nc1ncc([N+](=O)[O-])cn1 + hydrogen atom ([H]), 98.0
C-H: CC(=O)Nc1n[c]c([N+](=O)[O-])cn1 + hydrogen atom ([H]), 109.2
N-H: CC(=O)[N]c1ncc([N+](=O)[O-])cn1 + hydrogen atom ([H]), 109.2
C-N: CC([NH])=O + O=[N+]([O-])c1cn[c]nc1, 114.7